## Calculated geometry (isolated molecules, Å, at the energy minimum)

46
C14H22N4O4S2
O 1.421 0.102 -0.158
H -0.960 -2.501 1.264
C 0.928 0.167 -3.077
C 1.684 -0.053 2.216
H -0.247 0.770 -4.760
H 1.883 -0.043 4.351
H 1.804 0.288 -3.715
H -0.247 -0.952 -4.490
H -3.047 -3.820 -2.354
H -1.705 1.155 -2.831
C 0.104 2.639 0.032
C 1.475 0.466 3.488
S 0.880 -2.556 0.042
C -0.295 0.012 -3.976
O -0.163 3.542 6.563
H 0.384 -2.006 2.140
C 1.186 -1.029 -2.161
H -0.196 3.279 2.647
N -0.097 3.254 5.197
C 1.152 0.598 1.109
H -0.727 2.173 -0.495
H -0.188 3.642 0.335
C 0.763 1.652 3.651
H 0.935 2.714 -0.667
C -1.643 0.165 -3.286
C -2.002 -0.859 -2.218
H 0.828 -1.949 -2.618
H 0.957 1.619 5.847
C 0.617 -0.895 -0.751
N 0.031 -2.633 1.430
H -1.046 -2.498 -2.940
C 0.307 2.331 2.517
H 2.284 -0.941 2.062
H 0.852 1.079 -2.483
C 0.505 1.835 1.234
H 2.258 -1.157 -2.004
H -0.666 4.359 6.581
H -1.876 -3.547 -1.241
O 2.262 -2.673 0.378
H -2.429 0.101 -4.041
O 0.252 -3.489 -0.847
N -1.986 -2.197 -2.716
C 0.552 2.171 5.002
N -2.598 -3.104 -1.801
H -3.022 -0.670 -1.881
S -1.165 -0.543 -0.578

Structure: Cc1cc(/C=N/O)ccc1O[C@]1(S(N)(=O)=O)CCCC[C@@H](NN)S1

46
C14H22N4O4S2
S 0.391 -3.109 -1.822
H -2.050 0.951 -1.354
C 0.078 0.692 -1.362
H 2.329 3.099 -0.646
C 1.370 2.624 -0.768
H -0.748 -2.633 2.800
O -0.164 -3.032 -3.133
H 2.853 5.719 0.768
N 1.994 -2.801 -1.883
S 0.697 -1.538 0.628
C 0.146 4.727 0.004
C -1.360 -1.780 2.505
N 0.411 -0.137 2.781
H -1.068 -0.019 1.270
C -2.227 -2.859 0.319
H 0.339 1.600 1.759
H 2.531 -3.574 -1.520
H 2.294 -2.472 -2.788
O 0.024 -0.602 -1.842
C 1.326 1.307 -1.218
H 2.700 -0.324 -0.974
N 1.045 5.540 0.422
O 0.219 -4.273 -1.015
H -1.743 -1.322 3.423
H 2.576 0.281 -2.617
O 2.334 5.002 0.397
H -2.171 -0.866 -0.490
N 0.977 1.101 2.376
H 3.451 1.224 -1.405
C 0.202 3.344 -0.480
C -2.554 -2.238 1.675
H -3.109 -2.968 2.267
C 2.589 0.581 -1.569
C -0.248 -1.654 -0.905
H -3.229 -1.391 1.523
H 1.800 0.893 1.826
C -1.757 -1.844 -0.732
H -1.946 3.272 -0.530
H -3.138 -3.320 -0.064
H -0.842 5.171 0.045
H -1.499 -3.659 0.431
H -0.091 0.021 3.644
C -0.469 -0.762 1.814
C -1.030 2.720 -0.698
C -1.095 1.408 -1.143
H -2.137 -2.101 -1.722

Structure: Cc1cc(/C=N\O)ccc1O[C@]1(S(N)(=O)=O)CCCC[C@@H](NN)S1